Heats of reaction (calculated, isolated molecules, 298.15 K, from a machine-learned potential, ±5 kJ/mol)

{"reaction": "CCOc1c(C)cc(NS(=O)(=O)c2cccc(NO)c2)nc1NN + ClCl ⇌ Cc1cc(NS(=O)(=O)c2cccc(NO)c2)nc(NN)c1OC(C)Cl + Cl", "type": "chlorination of a saturated carbon", "reaction_enthalpy_kj_per_mol": -130.9, "delta_g_kj_per_mol": -128.4, "log10_k": 22.5}
{"reaction": "CCOc1c(CCO)cc(S(N)(=O)=O)c(Cl)c1C(=O)O + ClCl ⇌ NS(=O)(=O)c1cc(CCO)c(OCCCl)c(C(=O)O)c1Cl + Cl", "type": "chlorination of a saturated carbon", "reaction_enthalpy_kj_per_mol": -108.2, "delta_g_kj_per_mol": -106.8, "log10_k": 18.7}
{"reaction": "CCOc1c(CO)ccc(N(O)C(C)=O)c1C(C)C + O[N+](=O)[O-] ⇌ CCOc1c(CO)cc([N+](=O)[O-])c(N(O)C(C)=O)c1C(C)C + O", "type": "nitration of the aromatic ring with nitric acid", "reaction_enthalpy_kj_per_mol": -110.8, "delta_g_kj_per_mol": -101.5, "log10_k": 17.8}
{"reaction": "CCOc1c(O)cccc1F + ClCl ⇌ CCOc1c(O)cc(Cl)cc1F + Cl", "type": "chlorination of the aromatic ring", "reaction_enthalpy_kj_per_mol": -114.7, "delta_g_kj_per_mol": -113.4, "log10_k": 19.9}